Electron affinities of radicals (computed, isolated molecules, 298.15 K, ±1.9 kJ/mol)

radical: anion | electron affinity (kJ/mol)
[O]C(=O)c1c[nH]cn1: O=C([O-])c1c[nH]cn1 | 319
O=C(O)C1=C[N]C=N1: O=C(O)c1c[n-]cn1 | 349